Computed conformers (gas phase, atoms numbered as in the SMILES, hydrogens last, machine-learned potential, ±0.004 eV)

**CO[N@]1C[C@H]1NC(C)=O**

conformer	shape	energy above the lowest (eV)
1	C1-O2-N3-C4 164°; C4-C5-N6-C7 -107°; C5-N6-C7-C8 -178°	0.000
2	C1-O2-N3-C4 165°; C4-C5-N6-C7 -91°; C5-N6-C7-C8 177°	0.000
3	C1-O2-N3-C4 -143°; C4-C5-N6-C7 146°; C5-N6-C7-C8 7°	0.014
4	C1-O2-N3-C4 -147°; C4-C5-N6-C7 -101°; C5-N6-C7-C8 -179°	0.024
5	C1-O2-N3-C4 167°; C4-C5-N6-C7 -74°; C5-N6-C7-C8 2°	0.058

**CO[N@]1C[C@H]1OC(F)(F)F**

conformer	shape	energy above the lowest (eV)
1	C1-O2-N3-C4 172°; C4-C5-O6-C7 160°; C5-O6-C7-F8 -60°	0.000
2	C1-O2-N3-C4 170°; C4-C5-O6-C7 -83°; C5-O6-C7-F8 -56°	0.048

**CO[N@]1C[C@H]1c1ccc(C#N)cc1**

conformer	shape	energy above the lowest (eV)
1	C1-O2-N3-C4 167°; C4-C5-C6-C7 45°	0.000
2	C1-O2-N3-C4 -106°; C4-C5-C6-C7 -128°	0.018

**CO[N@]1C[C@@H]1c1ccc(F)cc1**

conformer	shape	energy above the lowest (eV)
1	C1-O2-N3-C4 163°; C4-C5-C6-C7 169°	0.000
2	C1-O2-N3-C4 -101°; C4-C5-C6-C7 -143°	0.084

**CO[N@]1C[C@H]1c1cccs1**

conformer	shape	energy above the lowest (eV)
1	C1-O2-N3-C4 167°; C4-C5-C6-C7 -136°	0.000
2	C1-O2-N3-C4 164°; C4-C5-C6-C7 47°	0.017
3	C1-O2-N3-C4 165°; C4-C5-C6-C7 58°	0.017